**Calculated reaction enthalpies from bond strengths (isolated molecules, 298.15 K, bond dissociation enthalpies in kJ/mol, ±2 kJ/mol)**

COC(=O)CC=NCO + BrBr → COC(=O)CBr + OCN=CBr
Broken: C-C in COC(=O)CC=NCO 360.8, Br-Br in BrBr 192.5
Formed: C-Br in COC(=O)CBr 262.8, C-Br in OCN=CBr 303.8
ΔH = 553.3 - 566.6 = -13.3 kJ/mol